Bond dissociation enthalpy by substituent, computed (gas phase, 298.15 K, machine-learned potential, ±0.5 kcal/mol)

substituent       molecule                      product                            bond dissociation enthalpy (kcal/mol)
H                 CC(=O)OC(=O)CC(N)=O           C[C]=O + NC(=O)CC([O])=O           90.9
fluoromethyl      NC(=O)CC(=O)OC(=O)CCF         NC(=O)CC([O])=O + O=[C]CCF         91.2
trifluoromethoxy  NC(=O)CC(=O)OC(=O)COC(F)(F)F  NC(=O)CC([O])=O + O=[C]COC(F)(F)F  91.3
isopropyl         CC(C)CC(=O)OC(=O)CC(N)=O      CC(C)C[C]=O + NC(=O)CC([O])=O      91.7
acetoxy           CC(=O)OCC(=O)OC(=O)CC(N)=O    CC(=O)OC[C]=O + NC(=O)CC([O])=O    92.1
acetamido         CC(=O)NCC(=O)OC(=O)CC(N)=O    CC(=O)NC[C]=O + NC(=O)CC([O])=O    92.9